**Conformers, computed (isolated molecules, atoms numbered as in the SMILES, hydrogens last, ±0.1 kcal/mol)**

NC(=O)/C=N/OC(=O)COC(F)(F)F:

conformer	shape	energy above the lowest (kcal/mol)
1	H15-N1-C2-O3 -179°; N1-C2-C4-N5 0°; C4-N5-O6-C7 179°; N5-O6-C7-O8 -1°; O6-C7-C9-O10 176°	0.00
2	H15-N1-C2-O3 -1°; N1-C2-C4-N5 -1°; C4-N5-O6-C7 179°; N5-O6-C7-O8 -2°; O6-C7-C9-O10 -18°	0.09
3	H15-N1-C2-O3 0°; N1-C2-C4-N5 0°; C4-N5-O6-C7 -180°; N5-O6-C7-O8 0°; O6-C7-C9-O10 180°	0.22
4	H15-N1-C2-O3 0°; N1-C2-C4-N5 -1°; C4-N5-O6-C7 179°; N5-O6-C7-O8 -1°; O6-C7-C9-O10 -18°	0.56

NC(=O)/C=N\OC(=O)COC(F)(F)F:

conformer	shape	energy above the lowest (kcal/mol)
1	H15-N1-C2-O3 180°; N1-C2-C4-N5 2°; C4-N5-O6-C7 180°; N5-O6-C7-O8 179°; O6-C7-C9-O10 -177°	0.00
2	H15-N1-C2-O3 0°; N1-C2-C4-N5 2°; C4-N5-O6-C7 180°; N5-O6-C7-O8 180°; O6-C7-C9-O10 180°	0.15
3	H15-N1-C2-O3 179°; N1-C2-C4-N5 2°; C4-N5-O6-C7 178°; N5-O6-C7-O8 1°; O6-C7-C9-O10 17°	0.36
4	H15-N1-C2-O3 3°; N1-C2-C4-N5 72°; C4-N5-O6-C7 -96°; N5-O6-C7-O8 16°; O6-C7-C9-O10 -167°; hydrogen bond N1-H···O8 2.19 Å	1.99

NC(=O)/C=N/OC(=O)C[N+](=O)[O-]:

conformer	shape	energy above the lowest (kcal/mol)
1	H13-N1-C2-O3 -176°; N1-C2-C4-N5 8°; C4-N5-O6-C7 179°; N5-O6-C7-O8 179°; O6-C7-C9-N10 -59°	0.00
2	H13-N1-C2-O3 -1°; N1-C2-C4-N5 -1°; C4-N5-O6-C7 179°; N5-O6-C7-O8 0°; O6-C7-C9-N10 -180°	0.83
3	H13-N1-C2-O3 0°; N1-C2-C4-N5 0°; C4-N5-O6-C7 -178°; N5-O6-C7-O8 -1°; O6-C7-C9-N10 -13°	0.99
4	H13-N1-C2-O3 -180°; N1-C2-C4-N5 0°; C4-N5-O6-C7 -180°; N5-O6-C7-O8 -180°; O6-C7-C9-N10 180°	2.21

NC(=O)CC(=O)O/N=C/C(F)(F)F:

conformer	shape	energy above the lowest (kcal/mol)
1	H14-N1-C2-O3 173°; N1-C2-C4-C5 32°; C2-C4-C5-O6 -40°; C4-C5-O7-N8 175°; C5-O7-N8-C9 175°; hydrogen bond N1-H···O6 2.04 Å	0.00
2	H14-N1-C2-O3 -171°; N1-C2-C4-C5 -31°; C2-C4-C5-O6 34°; C4-C5-O7-N8 -175°; C5-O7-N8-C9 -178°; hydrogen bond N1-H···O6 2.03 Å	0.00
3	H14-N1-C2-O3 -4°; N1-C2-C4-C5 -11°; C2-C4-C5-O6 4°; C4-C5-O7-N8 -2°; C5-O7-N8-C9 178°; hydrogen bond N1-H···O6 1.97 Å	0.72
4	H14-N1-C2-O3 -165°; N1-C2-C4-C5 -159°; C2-C4-C5-O6 -117°; C4-C5-O7-N8 1°; C5-O7-N8-C9 -174°	1.58
5	H14-N1-C2-O3 -173°; N1-C2-C4-C5 36°; C2-C4-C5-O6 -79°; C4-C5-O7-N8 -3°; C5-O7-N8-C9 -176°; hydrogen bond N1-H···O6 2.28 Å	2.03

NC(=O)CC(=O)O/N=C\C(F)(F)F:

conformer	shape	energy above the lowest (kcal/mol)
1	H14-N1-C2-O3 6°; N1-C2-C4-C5 30°; C2-C4-C5-O6 -33°; C4-C5-O7-N8 177°; C5-O7-N8-C9 179°; hydrogen bond N1-H···O6 2.02 Å	0.00
2	H14-N1-C2-O3 179°; N1-C2-C4-C5 2°; C2-C4-C5-O6 -1°; C4-C5-O7-N8 0°; C5-O7-N8-C9 -180°; hydrogen bond N1-H···O6 1.96 Å	1.31
3	H14-N1-C2-O3 -4°; N1-C2-C4-C5 -172°; C2-C4-C5-O6 94°; C4-C5-O7-N8 174°; C5-O7-N8-C9 178°	3.07

NC(=O)CC(=O)O/N=C/[N+](=O)[O-]:

conformer	shape	energy above the lowest (kcal/mol)
1	H13-N1-C2-O3 -173°; N1-C2-C4-C5 -30°; C2-C4-C5-O6 34°; C4-C5-O7-N8 -177°; C5-O7-N8-C9 -180°; hydrogen bond N1-H···O6 2.04 Å	0.00
2	H13-N1-C2-O3 177°; N1-C2-C4-C5 10°; C2-C4-C5-O6 -9°; C4-C5-O7-N8 178°; C5-O7-N8-C9 -179°; hydrogen bond N1-H···O6 2.00 Å	0.18
3	H13-N1-C2-O3 -10°; N1-C2-C4-C5 -157°; C2-C4-C5-O6 -118°; C4-C5-O7-N8 1°; C5-O7-N8-C9 -175°	0.49
4	H13-N1-C2-O3 -4°; N1-C2-C4-C5 -11°; C2-C4-C5-O6 4°; C4-C5-O7-N8 -1°; C5-O7-N8-C9 179°; hydrogen bond N1-H···O6 1.98 Å	0.69